Isomers (calculated, isolated molecules, 298.15 K):

**C14H19N3O2 (±0.3 kcal/mol)**

{"isomer": "O=C(Nc1cccnc1)N[C@H]1C[C@@H]2CCCC[C@H]2O1", "relative_enthalpy_kcal_per_mol": 3.1}
{"isomer": "O=C(Nc1cccnc1)N[C@H]1C[C@H]2CCCC[C@H]2O1", "relative_enthalpy_kcal_per_mol": 1.7}
{"isomer": "O=C(Nc1cccnc1)N[C@H]1C[C@H]2CCCC[C@@H]2O1", "relative_enthalpy_kcal_per_mol": 1.4}
{"isomer": "O=C(Nc1cccnc1)N[C@H]1C[C@@H]2CCCC[C@@H]2O1", "relative_enthalpy_kcal_per_mol": 0.0}

**C13H14N2O (±0.7 kcal/mol)**

{"isomer": "N#Cc1ccc(/C(CC2CCC2)=N/O)cc1", "relative_enthalpy_kcal_per_mol": 76.3}
{"isomer": "CN(C)c1cccnc1Oc1ccccc1", "relative_enthalpy_kcal_per_mol": 40.1}
{"isomer": "COCc1ccnc(-c2ccc(C)cc2)n1", "relative_enthalpy_kcal_per_mol": 28.4}
{"isomer": "CCc1ccc2ccc(NC(C)=O)cc2n1", "relative_enthalpy_kcal_per_mol": 0.0}

**C7H15NOSi (±0.2 kcal/mol)**

{"isomer": "C=C(CO/C=C\\[SiH3])N(C)C", "relative_enthalpy_kcal_per_mol": 0.7}
{"isomer": "C=C(CO/C=C/[SiH3])N(C)C", "relative_enthalpy_kcal_per_mol": 0.0}

**C8H11N3O5 (±0.7 kcal/mol)**

{"isomer": "COC(=O)COC(=O)[C@H](CO)c1ncn[nH]1", "relative_enthalpy_kcal_per_mol": 11.2}
{"isomer": "COC(=O)C[C@H](N)Oc1nccn1C(=O)O", "relative_enthalpy_kcal_per_mol": 0.0}

**C9H14N4O (±0.6 kcal/mol)**

{"isomer": "C1C[C@H]2[C@H](CCc3nnno3)C[C@H]2N1", "relative_enthalpy_kcal_per_mol": 75.2}
{"isomer": "CCN(CNC(C)=O)c1ccnnc1", "relative_enthalpy_kcal_per_mol": 30.9}
{"isomer": "C=Cn1cnnc1[C@H](C)CNC(C)=O", "relative_enthalpy_kcal_per_mol": 21.6}
{"isomer": "O=C(NC1CCCCC1)c1nc[nH]n1", "relative_enthalpy_kcal_per_mol": 0.0}

**C11H20O (±0.5 kcal/mol)**

{"isomer": "C=C(CC)CO/C=C/C(C)(C)C", "relative_enthalpy_kcal_per_mol": 18.4}
{"isomer": "CC(C)(C)CC(=C=O)C(C)(C)C", "relative_enthalpy_kcal_per_mol": 0.0}